Geometry (computed, isolated molecules, Å, at the energy minimum):

**Nc1ccc(CF)s1, C5H6FNS**

14
C5H6FNS
H -0.2599 2.3834 -0.6991
C 1.7258 -1.7413 0.5411
S -0.9629 -1.0464 0.1661
C 0.7307 -0.6905 0.1730
H 1.9565 1.0176 -0.2259
C 0.9626 0.6026 -0.1716
H 1.5524 -2.1207 1.5489
C -0.2351 1.3396 -0.4247
H -2.8029 1.9077 -0.6816
H 1.7081 -2.5774 -0.1588
C -1.3575 0.5825 -0.2717
H -3.3216 0.6220 0.2124
F 2.9966 -1.1981 0.5096
N -2.6926 0.9191 -0.5178

Rotational constants (GHz): 4.727, 1.061, 0.873

**Nc1ccc(Cc2ccccc2)s1, C11H11NS**

24
C11H11NS
H -1.8933 2.7798 2.6496
C 0.1606 2.4355 2.0980
C -1.4134 0.7464 1.8841
H 1.4756 -3.0061 -0.3768
H 1.9480 -3.1789 -2.7928
S 1.0788 1.1069 1.4799
C -0.5362 -0.5289 -1.4935
H 0.8250 -1.6544 -4.3880
C 0.0851 -1.3890 -0.5878
H -1.2187 0.2258 -1.1242
C 0.6184 -1.5820 -3.3297
C -1.1493 2.0964 2.2687
N 0.8118 3.6247 2.4425
H 0.1565 4.3597 2.6587
H -1.1887 -1.7941 1.0836
C 0.9804 -2.3395 -1.0716
C -0.2741 -0.6256 -2.8542
C -0.3176 0.0812 1.4267
H -0.7627 0.0482 -3.5441
C -0.2271 -1.3122 0.8912
H -2.3902 0.2869 1.9343
C 1.2474 -2.4379 -2.4341
H 1.4609 3.9424 1.7394
H 0.5228 -1.8852 1.4400

Rotational constants (GHz): 1.728, 0.369, 0.361

**Nc1ccc(F)s1, C4H4FNS**

11
C4H4FNS
C 0.5034 -0.3242 -0.6483
F 1.4407 0.0815 2.7901
H -2.2657 1.1969 -1.0283
H -1.7581 -0.0502 -1.9763
C 0.8610 -0.0114 1.5949
H 0.7462 -0.5850 -1.6674
N -1.8995 0.2564 -1.0257
S -0.7971 0.4458 1.4350
H 2.4596 -0.7282 0.3591
C 1.4327 -0.4120 0.4395
C -0.7231 0.1303 -0.2725

Rotational constants (GHz): 5.114, 1.790, 1.330

**O=C(O)Cc1ccc(-c2ccc(F)cc2)s1, C12H9FO2S**

25
C12H9FO2S
H 1.9031 3.1478 -2.2849
C -1.9915 -2.1097 2.5522
O -1.1680 2.9449 -2.5821
H -2.0227 -0.2787 1.4485
C 1.4741 0.5335 -1.6867
C -0.2393 -1.4028 1.0306
C 1.0517 3.0615 -1.6087
C 0.9275 1.6554 -1.1311
C 1.1268 -0.6555 -0.9934
C 0.3167 -0.4276 0.0883
H 1.4397 -1.6437 -1.2947
C -0.1661 3.5625 -2.3525
H 0.4606 -4.4456 2.4061
F -1.7853 -4.1771 3.6452
C 0.4523 -2.5864 1.3071
H 2.0951 0.5601 -2.5702
H -2.9392 -1.9487 3.0436
O 0.0172 4.8411 -2.7465
S -0.0112 1.2574 0.2516
C -0.0665 -3.5301 2.1829
C -1.2812 -3.2712 2.7917
H -0.7864 5.0966 -3.2165
C -1.4649 -1.1801 1.6647
H 1.4140 -2.7618 0.8458
H 1.2435 3.7580 -0.7910

Rotational constants (GHz): 1.657, 0.185, 0.173